Bond dissociation enthalpy by substituent, computed (gas phase, 298.15 K, ±0.5 kcal/mol)

substituent: molecule | product | bond dissociation enthalpy (kcal/mol)
- 2-furyl: 2-allylfuran, C=CCc1ccco1 | [CH]=C + [CH2]c1ccco1 | 84.8
- amino: C=CCN | [CH]=C + [CH2]N | 93.2
- methylthio: C=CCSC | [CH]=C + [CH2]SC | 93.7
- methoxy: C=CCOC | [CH]=C + [CH2]OC | 96.6
- oxiranyl: allyloxirane, C=CCC1CO1 | [CH]=C + [CH2]C1CO1 | 98.2
- chloromethyl: C=CCCCl | [CH]=C + [CH2]CCl | 99.9
- isopropyl: C=CCC(C)C | [CH]=C + [CH2]C(C)C | 100.6
- propargyl: C#CCCC=C | C#CC[CH2] + [CH]=C | 101.1

- benzyl: O=C(NCF)c1cccc(Cc2ccccc2)c1 | O=C(NCF)c1[c]c(Cc2ccccc2)ccc1 + [H] | 110.4
- H: O=C(NCF)c1ccccc1 | O=C(NCF)c1[c]cccc1 + [H] | 110.6
- methyl: Cc1cccc(C(=O)NCF)c1 | Cc1[c]c(C(=O)NCF)ccc1 + [H] | 110.7
- carbamoyl: NC(=O)c1cccc(C(=O)NCF)c1 | NC(=O)c1[c]c(C(=O)NCF)ccc1 + [H] | 111.6
- methoxycarbonyl: COC(=O)c1cccc(C(=O)NCF)c1 | COC(=O)c1[c]c(C(=O)NCF)ccc1 + [H] | 111.7
- trifluoromethyl: O=C(NCF)c1cccc(C(F)(F)F)c1 | O=C(NCF)c1[c]c(C(F)(F)F)ccc1 + [H] | 112.0
- nitro: O=C(NCF)c1cccc([N+](=O)[O-])c1 | O=C(NCF)c1[c]c([N+](=O)[O-])ccc1 + [H] | 113.3
- fluoro: O=C(NCF)c1cccc(F)c1 | O=C(NCF)c1[c]c(F)ccc1 + [H] | 113.5

- carbamoyl: CN(C)c1cccc(C(N)=O)c1 | CN(C)c1[c]c(C(N)=O)ccc1 + [H] | 110.5
- isopropyl: CC(C)c1cccc(N(C)C)c1 | CC(C)c1[c]c(N(C)C)ccc1 + [H] | 110.5
- acetyl: CC(=O)c1cccc(N(C)C)c1 | CC(=O)c1[c]c(N(C)C)ccc1 + [H] | 111.0
- aminomethyl: CN(C)c1cccc(CN)c1 | CN(C)c1[c]c(CN)ccc1 + [H] | 111.1
- H: dimethylaminobenzene, CN(C)c1ccccc1 | CN(C)c1[c]cccc1 + [H] | 111.1
- mercapto: CN(C)c1cccc(S)c1 | CN(C)c1[c]c(S)ccc1 + [H] | 111.5
- methoxycarbonyl: COC(=O)c1cccc(N(C)C)c1 | COC(=O)c1[c]c(N(C)C)ccc1 + [H] | 112.4
- fluoro: CN(C)c1cccc(F)c1 | CN(C)c1[c]c(F)ccc1 + [H] | 114.0